Molecules relaxed and distorted, computed positions (Å). Atoms in the order of the SMILES, hydrogens last

COOCc1ccc(OC)cc1

Relaxed:
atom x y z
C1 -2.351 1.477 1.532
O2 -2.251 0.261 2.247
O3 -1.043 0.376 3.048
C4 -0.191 -0.678 2.611
C5 0.311 -0.483 1.213
C6 1.317 0.451 0.944
C7 1.747 0.682 -0.350
C8 1.175 -0.023 -1.412
O9 1.662 0.271 -2.645
C10 1.104 -0.432 -3.738
C11 0.174 -0.957 -1.163
C12 -0.247 -1.176 0.149
H13 -1.515 1.596 0.844
H14 -2.399 2.323 2.217
H15 -3.285 1.396 0.979
H16 -0.717 -1.628 2.711
H17 0.625 -0.645 3.334
H18 1.760 1.005 1.760
H19 2.524 1.400 -0.566
H20 1.618 -0.069 -4.621
H21 0.035 -0.232 -3.830
H22 1.265 -1.507 -3.639
H23 -0.284 -1.513 -1.967
H24 -1.033 -1.895 0.338

10.055 eV higher:
atom x y z
C1 -2.382 1.638 1.481
O2 -2.129 0.369 2.144
O3 -1.054 0.441 2.940
C4 -0.195 -0.765 2.693
C5 0.361 -0.416 1.079
C6 1.437 0.437 1.005
C7 1.735 0.521 -0.470
C8 1.094 -0.129 -1.465
O9 1.739 0.158 -2.804
C10 0.945 -0.591 -3.688
C11 0.204 -0.896 -1.193
C12 -0.199 -1.225 -0.096
H13 -1.576 1.653 0.888
H14 -2.283 2.433 2.254
H15 -3.322 1.336 0.940
H16 -0.663 -1.548 2.667
H17 0.612 -0.576 3.170
H18 1.820 0.952 1.810
H19 2.606 1.207 -0.484
H20 1.625 -0.032 -4.586
H21 0.121 -0.281 -3.624
H22 1.199 -1.539 -3.693
H23 -0.376 -1.577 -1.801
H24 -1.032 -1.711 0.560

N#Cc1ccc(C(=O)CCC(=O)C2CC2)cc1

Relaxed:
atom x y z
N1 -6.476 2.101 -2.198
C2 -5.451 1.642 -1.915
C3 -4.185 1.066 -1.563
C4 -4.007 0.513 -0.295
C5 -2.782 -0.045 0.043
C6 -1.736 -0.061 -0.879
C7 -0.404 -0.669 -0.566
O8 0.452 -0.736 -1.423
C9 -0.170 -1.226 0.822
C10 1.289 -1.559 1.045
C11 2.143 -0.313 1.120
O12 1.648 0.796 1.139
C13 3.609 -0.518 1.183
C14 4.415 0.530 1.921
C15 4.462 0.489 0.437
C16 -1.924 0.496 -2.146
C17 -3.140 1.060 -2.492
H18 -4.822 0.524 0.414
H19 -2.653 -0.469 1.028
H20 -0.505 -0.496 1.558
H21 -0.795 -2.115 0.937
H22 1.426 -2.112 1.978
H23 1.676 -2.189 0.244
H24 3.954 -1.540 1.215
H25 5.272 0.183 2.475
H26 3.835 1.320 2.372
H27 3.914 1.249 -0.099
H28 5.350 0.108 -0.041
H29 -1.101 0.474 -2.845
H30 -3.291 1.494 -3.468

2.431 eV higher:
atom x y z
N1 -6.476 2.101 -2.198
C2 -5.451 1.642 -1.915
C3 -4.185 1.066 -1.563
C4 -4.007 0.513 -0.295
C5 -2.782 -0.045 0.043
C6 -1.736 -0.061 -0.879
C7 -0.404 -0.669 -0.566
O8 0.452 -0.736 -1.423
C9 -0.170 -1.226 0.822
C10 1.289 -1.559 1.045
C11 2.143 -0.313 1.120
O12 1.500 1.129 1.145
C13 3.609 -0.518 1.183
C14 4.415 0.530 1.921
C15 4.462 0.489 0.437
C16 -1.924 0.496 -2.146
C17 -3.140 1.060 -2.492
H18 -4.822 0.524 0.414
H19 -2.653 -0.469 1.028
H20 -0.505 -0.496 1.558
H21 -0.795 -2.115 0.937
H22 1.426 -2.112 1.978
H23 1.676 -2.189 0.244
H24 3.954 -1.540 1.215
H25 5.272 0.183 2.475
H26 3.835 1.320 2.372
H27 3.914 1.249 -0.099
H28 5.350 0.108 -0.041
H29 -1.101 0.474 -2.845
H30 -3.291 1.494 -3.468

CO/C(CCl)=N\COC(F)(F)F

3.447 eV higher:
atom x y z
C1 2.271 1.325 0.901
O2 1.423 0.262 0.213
C3 0.314 0.599 -0.392
C4 0.410 1.848 -1.152
Cl5 1.520 2.191 -2.363
N6 -0.462 -0.210 -0.679
C7 -0.369 -1.543 -0.034
O8 -1.607 -2.353 -0.349
C9 -2.454 -2.146 0.523
F10 -3.435 -2.833 0.146
F11 -2.153 -2.519 1.730
F12 -2.907 -0.890 0.697
H13 2.604 1.903 -0.089
H14 2.962 0.866 1.415
H15 1.685 2.176 1.429
H16 -0.581 2.025 -1.651
H17 0.410 2.776 -0.381
H18 0.377 -2.183 -0.511
H19 -0.264 -1.385 0.928

Relaxed:
atom x y z
C1 2.271 1.369 0.816
O2 1.448 0.316 0.309
C3 0.412 0.618 -0.506
C4 0.330 1.967 -1.149
Cl5 1.609 2.164 -2.383
N6 -0.488 -0.234 -0.763
C7 -0.371 -1.513 -0.121
O8 -1.540 -2.290 -0.386
C9 -2.527 -2.162 0.506
F10 -3.573 -2.841 0.073
F11 -2.188 -2.646 1.712
F12 -2.896 -0.894 0.705
H13 2.729 1.935 0.010
H14 3.040 0.878 1.401
H15 1.693 2.027 1.464
H16 -0.626 2.039 -1.653
H17 0.446 2.778 -0.438
H18 0.448 -2.085 -0.548
H19 -0.221 -1.426 0.955

C=C(C)/C=C/C=C\c1ccc(F)cc1

Relaxed:
atom x y z
C1 -0.563 1.054 4.490
C2 -0.431 0.534 3.259
C3 -0.744 -0.906 2.978
C4 0.023 1.380 2.163
C5 0.204 0.965 0.894
C6 0.688 1.840 -0.153
C7 0.842 1.529 -1.456
C8 0.478 0.268 -2.117
C9 -0.701 -0.427 -1.826
C10 -1.011 -1.617 -2.473
C11 -0.134 -2.105 -3.423
F12 -0.429 -3.255 -4.052
C13 1.030 -1.437 -3.760
C14 1.322 -0.248 -3.107
H15 -0.336 2.093 4.683
H16 -0.897 0.451 5.323
H17 0.133 -1.430 2.595
H18 -1.528 -0.994 2.224
H19 -1.079 -1.409 3.882
H20 0.225 2.417 2.409
H21 0.013 -0.070 0.640
H22 0.996 2.830 0.163
H23 1.309 2.270 -2.094
H24 -1.396 -0.019 -1.107
H25 -1.923 -2.156 -2.259
H26 1.683 -1.847 -4.516
H27 2.227 0.288 -3.360

6.668 eV higher:
atom x y z
C1 -0.543 1.058 4.526
C2 -0.476 0.461 3.289
C3 -0.669 -0.984 2.969
C4 -0.108 1.362 2.230
C5 0.104 0.782 0.870
C6 0.641 1.944 -0.180
C7 0.952 1.543 -1.468
C8 0.555 0.263 -2.070
C9 -0.702 -0.248 -1.790
C10 -1.067 -1.479 -2.375
C11 -0.119 -2.219 -3.198
F12 -0.269 -3.217 -4.267
C13 1.106 -1.454 -3.863
C14 1.369 -0.212 -3.203
H15 -0.451 1.982 4.897
H16 -0.925 0.505 5.340
H17 0.101 -1.384 2.463
H18 -1.565 -1.013 2.329
H19 -1.145 -1.336 3.867
H20 0.215 2.414 2.434
H21 -0.048 -0.076 0.586
H22 0.914 2.901 0.217
H23 1.215 2.288 -2.121
H24 -1.323 -0.034 -1.076
H25 -1.932 -1.885 -2.209
H26 1.606 -1.807 -4.657
H27 2.117 0.247 -3.505

NCCOC(=O)/C=C\S

1.549 eV higher:
atom x y z
N1 0.835 -0.613 -2.879
C2 1.148 0.641 -2.175
C3 0.155 1.025 -1.144
O4 0.309 -0.044 -0.063
C5 -0.557 0.069 0.902
O6 -1.189 1.090 1.069
C7 -0.338 -0.992 1.858
C8 -0.878 -1.238 2.989
S9 -2.124 -0.100 3.735
H10 1.494 -0.815 -3.631
H11 0.927 -1.323 -2.120
H12 1.115 1.479 -2.890
H13 2.153 0.755 -1.747
H14 0.453 1.959 -0.576
H15 -0.844 1.034 -1.517
H16 0.449 -1.833 1.674
H17 -0.770 -1.987 3.610
H18 -2.210 0.702 2.824

Relaxed:
atom x y z
N1 0.842 -0.548 -2.845
C2 1.181 0.705 -2.181
C3 0.171 1.006 -1.106
O4 0.296 -0.035 -0.120
C5 -0.510 0.090 0.947
O6 -1.283 1.017 1.077
C7 -0.309 -1.016 1.885
C8 -0.962 -1.160 3.053
S9 -2.171 -0.161 3.783
H10 1.499 -0.745 -3.586
H11 0.909 -1.310 -2.183
H12 1.137 1.510 -2.914
H13 2.182 0.718 -1.734
H14 0.361 1.968 -0.632
H15 -0.842 0.995 -1.504
H16 0.422 -1.758 1.603
H17 -0.723 -2.020 3.666
H18 -2.202 0.745 2.793

O=C1NC(=O)[C@@H](c2ccncc2)[C@H]1O

0.468 eV higher:
atom x y z
O1 -2.472 1.824 1.548
C2 -1.954 0.744 1.323
N3 -2.397 -0.320 0.661
C4 -1.469 -1.333 0.437
O5 -1.692 -2.369 -0.114
C6 -0.112 -0.767 0.883
C7 0.663 -0.313 -0.310
C8 1.760 -1.143 -0.771
C9 2.454 -0.708 -1.909
N10 2.120 0.348 -2.661
C11 1.057 1.095 -2.207
C12 0.354 0.752 -1.099
C13 -0.559 0.388 1.847
O14 0.334 1.440 1.872
H15 -3.345 -0.372 0.346
H16 0.377 -1.528 1.411
H17 2.040 -1.968 -0.209
H18 3.276 -1.314 -2.286
H19 0.847 1.971 -2.786
H20 -0.501 1.381 -0.815
H21 -0.646 -0.022 2.850
H22 -0.214 2.252 2.086

Relaxed:
atom x y z
O1 -2.482 1.809 1.552
C2 -1.929 0.757 1.353
N3 -2.427 -0.334 0.677
C4 -1.469 -1.310 0.412
O5 -1.688 -2.365 -0.115
C6 -0.119 -0.758 0.879
C7 0.674 -0.335 -0.333
C8 1.748 -1.104 -0.759
C9 2.436 -0.730 -1.908
N10 2.127 0.340 -2.642
C11 1.091 1.072 -2.224
C12 0.340 0.782 -1.093
C13 -0.531 0.381 1.823
O14 0.338 1.471 1.842
H15 -3.377 -0.403 0.347
H16 0.416 -1.550 1.397
H17 2.050 -1.985 -0.210
H18 3.276 -1.318 -2.253
H19 0.849 1.940 -2.825
H20 -0.478 1.435 -0.820
H21 -0.658 -0.040 2.828
H22 -0.188 2.246 2.071